## Geometry of OB(O)OCCCl, C2H6BClO3, calculated (isolated molecules, Å, at the energy minimum)

13
OB(O)OCCCl
O 0.8151 -1.6714 -0.2332
B 1.2255 -0.6196 0.5331
O 2.5132 -0.5649 0.9811
O 0.3562 0.3816 0.8495
C -0.9929 0.3193 0.4066
C -1.0922 0.9024 -0.9858
Cl -2.7992 0.9205 -1.4959
H 1.5173 -2.3088 -0.3673
H 2.6744 0.2160 1.5115
H -1.5880 0.9074 1.1010
H -1.3554 -0.7073 0.4066
H -0.7315 1.9260 -1.0058
H -0.5426 0.2986 -1.7014

Rotational constants (GHz): 6.562, 0.847, 0.793